## Bonds broken and formed, computed (gas phase, 298.15 K, bond dissociation enthalpies in kJ/mol, machine-learned potential, ±2 kJ/mol)

NC(O)C(=O)NCBr + hydrogen sulfide (S) → NC(S)C(=O)NCBr + water (O); broken C-O in NC(O)C(=O)NCBr 372.7, S-H in hydrogen sulfide (S) 380.5; formed C-S in NC(S)C(=O)NCBr 258.2, O-H in water (O) 496.4; ΔH 753.2 - 754.6 = -1.4 kJ/mol

NC(O)C(=O)NCC(=O)O + ammonia (N) → NC(=O)C(N)O + glycine (NCC(=O)O); broken C-N in NC(O)C(=O)NCC(=O)O 430.4, N-H in ammonia (N) 448.6; formed C-N in NC(=O)C(N)O 439.8, N-H in glycine (NCC(=O)O) 422.0; ΔH 879.0 - 861.8 = 17.2 kJ/mol

NC(O)C(=O)NCC(F)(F)F + hydrogen peroxide (OO) → NC(O)C(=O)O + ONCC(F)(F)F; broken C-N in NC(O)C(=O)NCC(F)(F)F 434.1, O-O in hydrogen peroxide (OO) 209.5; formed C-O in NC(O)C(=O)O 467.2, N-O in ONCC(F)(F)F 262.6; ΔH 643.6 - 729.8 = -86.2 kJ/mol